# Heats of reaction (calculated, isolated molecules, 298.15 K, ±0.4 to 0.9 kcal/mol)

reaction: reaction enthalpy (kcal/mol), Gibbs energy of reaction (kcal/mol), log10 K
CCCNC(=O)OCCc1ccccc1 + ClCl (chlorine) → CCCNC(=O)OCC(Cl)c1ccccc1 + Cl (hydrogen chloride): -29.2, -28.7, 21.0
CCCNC(=O)OCCc1ccccc1 + ClCl (chlorine) → CCCNC(=O)OCCc1ccc(Cl)cc1 + Cl (hydrogen chloride): -29.5, -29.2, 21.4
CCCNC(=O)OCCc1ccccc1 + O (water) → CCCN + O=C(O)OCCc1ccccc1: 9.3, 7.3, -5.4
CCCNC(=O)OCCc1ccccc1 + C (methane) → CCCNC(=O)OC + CCc1ccccc1 (ethylbenzene): 6.0, 2.2, -1.6
OCn1cnnc1 + ClCl (chlorine) → OCn1cnnc1Cl + Cl (hydrogen chloride): -26.1, -25.4, 18.6
OCn1cnnc1 + ClCl (chlorine) → OC(Cl)n1cnnc1 + Cl (hydrogen chloride): -28.9, -28.2, 20.7
OCn1cnnc1 + O[N+](=O)[O-] (nitric acid) → O=[N+]([O-])c1nncn1CO + O (water): -23.7, -21.5, 15.7
OCn1cnnc1 → O=Cn1cnnc1 + [H][H] (hydrogen): 12.8, 4.6, -3.4
NC(=O)c1nc2ccc(N)cc2[nH]1 + O[N+](=O)[O-] (nitric acid) → NC(=O)c1nc2ccc(N)c([N+](=O)[O-])c2[nH]1 + O (water): -34.6, -32.8, 24.1
NC(=O)c1nc2ccc(N)cc2[nH]1 + O[N+](=O)[O-] (nitric acid) → NC(=O)c1nc2cc([N+](=O)[O-])c(N)cc2[nH]1 + O (water): -30.8, -29.1, 21.3
NC(=O)c1nc2ccc(N)cc2[nH]1 + ClCl (chlorine) → NC(=O)c1nc2c(Cl)cc(N)cc2[nH]1 + Cl (hydrogen chloride): -28.4, -27.9, 20.4
NC(=O)c1nc2ccc(N)cc2[nH]1 + ClCl (chlorine) → NC(=O)c1nc2ccc(N)c(Cl)c2[nH]1 + Cl (hydrogen chloride): -30.3, -29.7, 21.8
CC(Oc1ccccc1)O[N+](=O)[O-] + O[N+](=O)[O-] (nitric acid) → CC(Oc1cccc([N+](=O)[O-])c1)O[N+](=O)[O-] + O (water): -29.5, -27.8, 20.4
CC(Oc1ccccc1)O[N+](=O)[O-] + ClCl (chlorine) → CC(Cl)(Oc1ccccc1)O[N+](=O)[O-] + Cl (hydrogen chloride): -25.4, -24.4, 17.9
CC(Oc1ccccc1)O[N+](=O)[O-] + O[N+](=O)[O-] (nitric acid) → CC(Oc1ccccc1[N+](=O)[O-])O[N+](=O)[O-] + O (water): -25.7, -24.1, 17.7
CC(Oc1ccccc1)O[N+](=O)[O-] + C (methane) → CC (ethane) + O=[N+]([O-])OCOc1ccccc1: 6.9, 5.8, -4.2
NCNC(=O)NCO + ClCl (chlorine) → NCNC(=O)NC(O)Cl + Cl (hydrogen chloride): -31.9, -31.1, 22.8
NCNC(=O)NCO + ClCl (chlorine) → NC(Cl)NC(=O)NCO + Cl (hydrogen chloride): -31.4, -31.5, 23.1
NCNC(=O)NCO + O (water) → NCN + O=C(O)NCO: 5.0, 3.5, -2.6
NCNC(=O)NCO → NCNC(=O)NC=O + [H][H] (hydrogen): 5.5, -3.5, 2.5
COC(O)CCF + C (methane) → CCC(O)OC + CF (fluoromethane): 6.6, 4.9, -3.6
COC(O)CCF + ClCl (chlorine) → COC(O)C(Cl)CF + Cl (hydrogen chloride): -28.2, -27.8, 20.4
COC(O)CCF + C (methane) → CCF + COC(C)O: 2.8, 0.4, -0.3
COC(O)CCF → COC=CCF + O (water): 16.0, 4.5, -3.3
OCCOCCl → C=COCCl + O (water): 8.1, -2.4, 1.8
OCCOCCl + ClCl (chlorine) → OCCOC(Cl)Cl + Cl (hydrogen chloride): -28.0, -27.2, 20.0
OCCOCCl + C (methane) → CCOCCl + CO (methanol): 6.0, 3.8, -2.8
OCCOCCl + ClCl (chlorine) → OC(Cl)COCCl + Cl (hydrogen chloride): -32.0, -31.2, 22.9
C#CC1CS1 + ClCl (chlorine) → C#CC1SC1Cl + Cl (hydrogen chloride): -26.7, -26.3, 19.3
C#CC1CS1 + C (methane) → C#C (acetylene) + CC1CS1: 3.9, 4.0, -2.9
C#CC1CS1 + [H][H] (hydrogen) → C=CC1CS1: -43.8, -34.9, 25.6
C#CC1CS1 + ClCl (chlorine) → C#CC1(Cl)CS1 + Cl (hydrogen chloride): -24.6, -24.1, 17.6